Geometry, calculated (isolated molecules, Å, at the energy minimum):

14
C5H4N4O
N 0.133 1.438 -1.156
H 3.057 3.541 2.349
C -1.476 -1.612 -1.263
N -0.622 0.558 -1.752
C 1.294 1.536 0.997
O 2.749 2.691 2.679
N -0.056 -0.320 0.213
H -2.189 -3.502 -0.776
C 0.472 0.888 0.043
H -1.114 -2.684 0.506
H -1.928 -1.518 -2.237
C 1.996 2.120 1.778
N -0.721 -0.474 -0.923
C -1.597 -2.660 -0.458
SMILES: C=Cn1nnc(C#CO)n1

32
C10H11N7O3S
N -1.816 -1.595 1.660
N -1.535 -1.031 0.516
H -1.715 -2.281 4.059
H 3.552 0.146 -3.552
N -0.081 -0.250 2.020
C 2.534 0.482 -3.346
N -2.823 1.014 -2.089
C -0.054 -1.129 4.765
C -2.042 1.283 -1.071
N -0.935 -1.130 2.532
O 1.151 -1.413 -2.906
N 0.131 0.563 -0.206
H -4.552 2.106 0.729
H 1.248 -2.190 -1.110
C 1.589 0.625 -0.223
H 2.582 1.451 -2.857
H -0.102 -1.502 5.774
S -4.363 1.289 -1.598
C -0.555 1.174 -1.227
H 1.927 0.580 0.809
O 1.762 -1.753 -0.413
C -0.487 -0.215 0.763
H 0.705 -0.410 4.500
N -2.575 1.726 0.107
H 1.988 0.568 -4.280
C -3.873 1.782 -0.044
C 2.204 -0.553 -0.984
C 1.875 -0.541 -2.475
C -0.932 -1.565 3.870
H 3.293 -0.470 -0.885
O 0.019 1.661 -2.178
H 1.882 1.576 -0.660
SMILES: C=Cn1nnc(N(C[C@@H](O)C(C)=O)C(=O)c2ncsn2)n1

26
C6H9N5O4S2
H -1.311 0.853 -2.771
C -2.466 1.234 0.730
N 0.377 -1.955 0.910
N 0.731 0.016 1.566
H -1.719 2.280 -1.770
S -2.227 0.182 -0.717
O 0.094 1.352 -1.409
N 0.021 -1.052 1.817
N 1.291 -1.531 0.054
N 1.763 2.232 -0.217
O -0.206 3.360 -0.392
H -0.947 -3.358 1.664
O 3.694 1.059 0.663
H -2.913 2.181 0.439
C 0.101 -4.143 -0.032
O 2.839 0.392 -1.571
C 0.458 2.399 -0.666
H 2.051 2.877 0.503
H -0.388 -5.103 -0.010
C 1.488 -0.302 0.497
C -1.297 1.280 -1.773
H 0.840 -3.941 -0.792
C -0.221 -3.234 0.878
S 2.626 0.825 -0.243
H -1.530 1.402 1.255
H -3.148 0.696 1.384
SMILES: C=Cn1nnc(S(=O)(=O)NC(=O)OCSC)n1

37
C10H13BN4O7S2
C 0.447 0.441 -0.674
C -1.667 0.488 0.641
C 1.195 -0.194 0.440
S -1.083 -1.866 -0.695
C 3.096 1.394 0.725
H -5.564 0.181 2.466
H -2.501 1.606 2.675
N 1.837 -1.577 2.051
H 1.518 -2.181 -1.858
S 1.287 0.131 -2.278
H 2.963 -1.250 -1.318
H 2.797 1.879 -0.192
H -1.055 -2.036 1.714
H -3.355 0.364 -3.044
O 0.299 -0.092 -3.290
O -1.115 1.248 1.397
C 0.883 -1.348 1.111
N 2.725 -0.627 1.989
B -3.772 0.449 1.822
H 0.452 1.530 -0.616
H -0.061 -3.255 0.917
O 2.237 1.198 -2.404
C -1.823 0.643 -1.768
O -4.997 -0.114 1.752
C 4.089 1.821 1.497
H -3.017 -1.008 -2.035
C 2.202 -1.368 -2.084
O -3.412 1.306 2.794
O -1.601 1.813 -1.995
H 4.628 2.708 1.207
N -2.775 -0.092 -2.363
C -1.007 -0.047 -0.639
H 2.663 -1.513 -3.059
H 4.372 1.299 2.397
N 2.349 0.229 1.015
O -2.914 0.038 0.777
C -0.323 -2.198 0.921
SMILES: C=Cn1nnc2c1[C@@H](S(C)(=O)=O)[C@](C(N)=O)(C(=O)OB(O)O)SC2

20
C8H6F2N4
C -2.561 -1.087 -1.629
C 1.582 -0.686 0.859
C -3.113 0.104 -1.845
F 3.381 0.604 2.430
N -0.897 -2.566 -0.790
C 1.543 0.691 0.973
C 0.477 1.428 0.411
H 2.382 -1.275 1.281
C 2.644 1.443 1.663
N -0.548 0.901 -0.248
N 0.212 -2.564 -0.133
H -4.043 0.148 -2.387
C -0.485 -0.430 -0.340
H -2.985 -2.021 -1.963
H 0.466 2.504 0.521
C 0.515 -1.258 0.172
N -1.356 -1.290 -0.938
H 3.325 1.946 0.976
F 2.119 2.393 2.481
H -2.659 1.016 -1.494
SMILES: C=Cn1nnc2cc(C(F)F)cnc21

20
C6H8N4O2
O -1.080 0.222 -0.929
H -0.076 -1.574 -2.512
H -1.200 -2.342 -1.391
N 1.505 0.034 1.546
N 1.762 1.003 2.452
C 0.642 -3.448 -1.690
C -0.883 2.586 0.858
C 0.495 0.478 0.828
C -1.082 3.763 1.440
N 0.954 2.001 2.307
H -0.475 4.099 2.265
N 0.137 1.699 1.285
H 0.249 -4.064 -2.496
O 0.418 -1.404 -0.514
H -1.873 4.396 1.073
H 1.690 -3.240 -1.891
H 0.571 -4.006 -0.759
H -1.455 2.198 0.033
C -0.154 -0.232 -0.301
C -0.146 -2.169 -1.603
SMILES: C=Cn1nnnc1C(=O)OCC